## Electron affinities of radicals, computed (isolated molecules, 298.15 K, ±3 kJ/mol)

radical,anion,electron affinity (kJ/mol)
[C]#Cc1ccc2cc(C(F)(F)F)oc2c1,[C-]#Cc1ccc2cc(C(F)(F)F)oc2c1,335.6